Calculated positions (Å) and forces (kcal/mol/Å, ±0.2), distorted molecules. Atoms in the order of the SMILES, hydrogens last

CS/C=C\[C@@H]1C[C@H]1N

Energy above the relaxed shape: 20.3 kcal/mol

| atom | x (Å) | y (Å) | z (Å) | Fx (kcal/mol/Å) | Fy (kcal/mol/Å) | Fz (kcal/mol/Å) |
| --- | --- | --- | --- | --- | --- | --- |
| C1 | -1.925 | 0.560 | -2.801 | -0.2 | -0.4 | 0.1 |
| S2 | -1.339 | 0.073 | -1.168 | -0.5 | -0.1 | -0.2 |
| C3 | -0.090 | 1.276 | -0.939 | 0.5 | 0.1 | 0.5 |
| C4 | 0.671 | 1.333 | 0.161 | 1.8 | 2.1 | 1.8 |
| C5 | 0.523 | 0.389 | 1.294 | 10.6 | 15.1 | -10.5 |
| C6 | 1.730 | -0.299 | 1.875 | -3.2 | -2.2 | 4.1 |
| C7 | 0.737 | -1.082 | 1.070 | 8.0 | 45.8 | -29.2 |
| N8 | -0.216 | -1.797 | 1.765 | 70.0 | -140.5 | 73.1 |
| H9 | -2.728 | -0.125 | -3.063 | 0.3 | 0.2 | 0.1 |
| H10 | -2.316 | 1.574 | -2.784 | -0.1 | 0.2 | 0.1 |
| H11 | -1.131 | 0.475 | -3.538 | 0.2 | 0.0 | -0.2 |
| H12 | 0.029 | 1.990 | -1.743 | -0.1 | 0.3 | -0.5 |
| H13 | 1.413 | 2.120 | 0.229 | 0.0 | 0.6 | -0.8 |
| H14 | -0.263 | 0.614 | 2.004 | -0.3 | -1.8 | -1.4 |
| H15 | 1.736 | -0.473 | 2.940 | 0.4 | 0.2 | 0.7 |
| H16 | 2.689 | -0.090 | 1.422 | -0.9 | -1.2 | -0.6 |
| H17 | 1.048 | -1.354 | 0.066 | -0.9 | -3.0 | 0.3 |
| H18 | -0.979 | -2.131 | 1.269 | -40.1 | 1.4 | -37.6 |
| H19 | 0.319 | -2.876 | 1.915 | -45.3 | 83.3 | 0.3 |

COC[C@@H](Cc1ccccc1)C(=O)O

Energy above the relaxed shape: 60.0 kcal/mol

| atom | x (Å) | y (Å) | z (Å) | Fx (kcal/mol/Å) | Fy (kcal/mol/Å) | Fz (kcal/mol/Å) |
| --- | --- | --- | --- | --- | --- | --- |
| C1 | 2.305 | -1.071 | -2.457 | -60.5 | -68.3 | -11.5 |
| O2 | 1.998 | -1.241 | -1.100 | -20.5 | 30.2 | 35.5 |
| C3 | 0.551 | -1.455 | -0.807 | 130.4 | -167.0 | -13.4 |
| C4 | 0.387 | -1.628 | 0.653 | -19.8 | 104.2 | 2.3 |
| C5 | 0.769 | -0.208 | 1.368 | 8.6 | -46.1 | -27.4 |
| C6 | -0.051 | 0.877 | 0.829 | 58.6 | 14.3 | -48.4 |
| C7 | 0.352 | 1.642 | -0.228 | 56.7 | 40.3 | -67.4 |
| C8 | -0.378 | 2.787 | -0.784 | 72.5 | -74.7 | 18.3 |
| C9 | -1.513 | 3.061 | -0.169 | -101.5 | 29.1 | 53.2 |
| C10 | -2.049 | 2.279 | 0.983 | 141.0 | 20.7 | -133.2 |
| C11 | -1.215 | 1.254 | 1.314 | -139.5 | -32.3 | 138.4 |
| C12 | -1.038 | -1.894 | 0.947 | -12.0 | -39.4 | -46.8 |
| O13 | -1.879 | -2.153 | 0.090 | 14.6 | 18.3 | 33.6 |
| O14 | -1.212 | -2.040 | 2.246 | -77.9 | -12.9 | 26.0 |
| H15 | 2.006 | -2.086 | -2.921 | 17.8 | 29.5 | -0.1 |
| H16 | 3.340 | -0.899 | -2.599 | 18.5 | 8.1 | 1.3 |
| H17 | 1.643 | -0.366 | -2.955 | 5.4 | 13.2 | 0.5 |
| H18 | 0.441 | -2.545 | -1.287 | -11.3 | 48.0 | 17.8 |
| H19 | -0.029 | -0.852 | -1.317 | -66.9 | 78.0 | -46.2 |
| H20 | 0.963 | -2.352 | 1.119 | 29.1 | -34.7 | 10.1 |
| H21 | 1.821 | -0.054 | 1.124 | -3.0 | 0.8 | 5.4 |
| H22 | 0.610 | -0.343 | 2.410 | 1.1 | 0.9 | 20.4 |
| H23 | 1.378 | 1.468 | -0.691 | -32.0 | -0.4 | 14.8 |
| H24 | 0.077 | 3.340 | -1.591 | -5.6 | 1.7 | 0.5 |
| H25 | -2.089 | 3.941 | -0.497 | 3.2 | -10.8 | 4.6 |
| H26 | -2.902 | 2.571 | 1.375 | -87.1 | 19.7 | 49.0 |
| H27 | -1.651 | 0.672 | 2.233 | 24.6 | 16.4 | -35.1 |
| H28 | -2.207 | -2.294 | 2.346 | 55.6 | 13.2 | -2.3 |

CN(C)c1ccc(P(C)C)o1

Energy above the relaxed shape: 271.4 kcal/mol

| atom | x (Å) | y (Å) | z (Å) | Fx (kcal/mol/Å) | Fy (kcal/mol/Å) | Fz (kcal/mol/Å) |
| --- | --- | --- | --- | --- | --- | --- |
| C1 | -1.302 | 1.303 | -1.780 | -134.9 | -22.7 | -218.8 |
| N2 | -1.976 | 0.943 | -0.756 | 191.2 | -55.9 | 304.5 |
| C3 | -3.162 | 0.711 | -0.507 | -357.4 | 19.1 | -42.3 |
| C4 | -1.389 | -0.031 | 0.376 | 151.2 | 223.7 | -232.4 |
| C5 | -1.610 | -1.001 | 1.072 | 35.6 | -120.8 | 108.8 |
| C6 | -0.330 | -1.450 | 1.581 | 21.8 | -76.3 | 35.2 |
| C7 | 0.746 | -0.837 | 0.967 | -55.3 | -23.9 | 44.9 |
| P8 | 2.487 | -1.011 | 1.295 | 33.4 | -68.7 | -49.1 |
| C9 | 3.201 | -1.284 | -0.622 | -75.8 | 231.7 | 121.0 |
| C10 | 3.133 | 0.593 | 1.473 | -335.0 | 114.6 | 16.3 |
| O11 | 0.218 | 0.064 | 0.203 | -72.0 | 70.6 | -46.1 |
| H12 | -1.951 | 2.036 | -2.389 | 29.3 | 4.1 | 31.0 |
| H13 | -1.728 | 0.445 | -2.519 | 41.8 | 15.4 | -7.8 |
| H14 | -0.341 | 1.384 | -1.979 | 102.0 | 11.4 | 12.6 |
| H15 | -3.640 | -0.191 | -1.130 | 15.3 | 19.4 | 24.7 |
| H16 | -3.737 | 0.702 | 0.565 | 53.9 | -1.1 | -48.2 |
| H17 | -3.872 | 1.639 | -1.040 | 33.8 | -46.5 | 26.6 |
| H18 | -2.433 | -1.535 | 1.267 | -71.0 | -31.6 | 17.6 |
| H19 | -0.329 | -2.372 | 2.227 | 9.1 | 29.6 | -14.0 |
| H20 | 4.185 | -1.111 | -0.636 | 81.3 | 6.4 | -8.4 |
| H21 | 2.741 | -1.908 | -1.109 | -87.3 | -177.5 | -106.2 |
| H22 | 2.521 | -0.289 | -1.198 | 56.7 | -49.7 | 38.5 |
| H23 | 2.545 | 1.492 | 0.740 | 46.6 | -63.9 | 29.6 |
| H24 | 2.370 | 1.142 | 2.512 | 67.4 | -42.0 | -53.8 |
| H25 | 4.036 | 0.741 | 1.488 | 218.2 | 34.5 | 15.5 |

O=C1C[C@@H](CF)C(=O)O1

Energy above the relaxed shape: 104.0 kcal/mol

| atom | x (Å) | y (Å) | z (Å) | Fx (kcal/mol/Å) | Fy (kcal/mol/Å) | Fz (kcal/mol/Å) |
| --- | --- | --- | --- | --- | --- | --- |
| O1 | 2.912 | -0.888 | -0.862 | -120.7 | 46.0 | 3.3 |
| C2 | 1.784 | -0.282 | -0.596 | 108.4 | -208.2 | -134.1 |
| C3 | 0.343 | -0.693 | -0.996 | 13.2 | -14.0 | 143.2 |
| C4 | -0.494 | 0.383 | -0.082 | 61.5 | 58.0 | -181.2 |
| C5 | -1.655 | -0.108 | 0.711 | 73.5 | -19.7 | -44.3 |
| F6 | -1.046 | -0.911 | 1.622 | -8.6 | -19.0 | 34.7 |
| C7 | 0.728 | 1.203 | 0.586 | -69.5 | -260.4 | -212.8 |
| O8 | 0.487 | 1.888 | 1.375 | -24.8 | 245.1 | 251.8 |
| O9 | 1.878 | 0.636 | 0.187 | 41.5 | 157.8 | 115.3 |
| H10 | 0.215 | -1.658 | -0.199 | 7.6 | 39.4 | -72.9 |
| H11 | 0.315 | -0.758 | -2.054 | -18.9 | -12.4 | -14.1 |
| H12 | -0.804 | 1.290 | -1.028 | 4.8 | -56.9 | 67.8 |
| H13 | -1.992 | 0.774 | 1.080 | -49.1 | 46.2 | 46.0 |
| H14 | -2.286 | -0.696 | 0.083 | -19.0 | -1.9 | -2.8 |

C=C(CC#N)CO/C=C\c1ccc(C)cc1

Energy above the relaxed shape: 12.2 kcal/mol

| atom | x (Å) | y (Å) | z (Å) | Fx (kcal/mol/Å) | Fy (kcal/mol/Å) | Fz (kcal/mol/Å) |
| --- | --- | --- | --- | --- | --- | --- |
| C1 | 1.124 | -0.061 | 4.239 | 5.3 | 4.4 | -4.1 |
| C2 | 1.253 | -0.393 | 2.956 | -3.9 | -12.7 | -12.1 |
| C3 | 1.573 | 0.611 | 1.855 | 38.8 | 18.6 | 36.1 |
| C4 | 2.758 | 0.222 | 1.061 | -52.8 | 10.7 | 33.3 |
| N5 | 3.628 | -0.173 | 0.445 | 43.1 | -15.7 | -29.1 |
| C6 | 1.036 | -1.811 | 2.475 | -14.9 | 13.7 | -1.9 |
| O7 | 0.248 | -1.817 | 1.285 | -34.5 | 9.5 | 1.7 |
| C8 | -1.098 | -1.410 | 1.475 | 56.0 | -49.9 | 68.0 |
| C9 | -1.797 | -0.757 | 0.598 | -13.3 | 26.4 | -21.1 |
| C10 | -1.348 | -0.186 | -0.669 | -47.7 | -2.3 | -4.0 |
| C11 | -2.334 | 0.580 | -1.365 | 73.5 | -10.1 | -26.7 |
| C12 | -2.007 | 1.126 | -2.610 | 20.4 | -11.5 | 13.9 |
| C13 | -0.747 | 0.913 | -3.194 | 0.8 | -12.9 | 30.5 |
| C14 | -0.396 | 1.541 | -4.492 | 50.9 | -2.1 | -15.2 |
| C15 | 0.183 | 0.102 | -2.486 | -13.2 | 18.8 | -18.8 |
| C16 | -0.121 | -0.468 | -1.255 | -15.3 | 32.1 | -31.0 |
| H17 | 0.877 | -0.778 | 5.005 | -2.1 | -3.3 | -1.6 |
| H18 | 1.316 | 0.946 | 4.563 | 0.1 | 5.8 | 2.4 |
| H19 | 0.766 | 0.757 | 1.180 | -18.4 | 3.1 | -10.6 |
| H20 | 1.845 | 1.576 | 2.366 | -11.1 | -16.4 | -14.6 |
| H21 | 1.957 | -2.262 | 2.169 | 14.7 | -5.5 | -2.4 |
| H22 | 0.582 | -2.424 | 3.253 | -2.1 | -0.3 | 2.0 |
| H23 | -1.514 | -1.731 | 2.473 | 9.9 | 8.0 | -27.7 |
| H24 | -2.798 | -0.556 | 0.943 | -6.0 | 2.7 | -6.8 |
| H25 | -3.266 | 0.765 | -0.960 | -38.1 | 5.1 | 21.3 |
| H26 | -2.690 | 1.771 | -3.100 | -15.1 | 8.7 | -10.4 |
| H27 | -1.197 | 2.088 | -4.922 | -18.6 | 10.8 | -5.7 |
| H28 | -0.097 | 0.762 | -5.236 | -3.3 | 13.3 | 12.2 |
| H29 | 0.487 | 2.259 | -4.405 | -24.7 | -22.0 | -0.3 |
| H30 | 1.164 | -0.023 | -2.934 | -1.2 | -5.0 | 2.9 |
| H31 | 0.589 | -1.066 | -0.792 | 22.6 | -21.9 | 19.8 |

C=C(C)[C@@H]1CCC=C[C@H]1c1ccccc1

Energy above the relaxed shape: 48.8 kcal/mol

| atom | x (Å) | y (Å) | z (Å) | Fx (kcal/mol/Å) | Fy (kcal/mol/Å) | Fz (kcal/mol/Å) |
| --- | --- | --- | --- | --- | --- | --- |
| C1 | 2.545 | -0.232 | 0.891 | -121.1 | 46.2 | -0.1 |
| C2 | 1.189 | -0.580 | 1.314 | 129.9 | 62.9 | -37.0 |
| C3 | 1.007 | -1.825 | 2.038 | 29.3 | -55.0 | -49.9 |
| C4 | 0.064 | 0.396 | 1.051 | 21.0 | -12.7 | 33.1 |
| C5 | -0.654 | 0.738 | 2.376 | 26.6 | -37.9 | 28.3 |
| C6 | -1.642 | 1.814 | 2.184 | -36.7 | 12.6 | -41.7 |
| C7 | -2.437 | 1.576 | 0.873 | -48.9 | 28.5 | 36.9 |
| C8 | -2.121 | 0.688 | -0.044 | 16.9 | -24.4 | -17.3 |
| C9 | -0.852 | -0.156 | 0.005 | -38.3 | -11.6 | 18.6 |
| C10 | -0.189 | -0.231 | -1.327 | -26.9 | 15.1 | 9.4 |
| C11 | 0.157 | -1.470 | -1.821 | 20.8 | -72.9 | 23.7 |
| C12 | 0.777 | -1.639 | -3.026 | 27.2 | 10.2 | -32.3 |
| C13 | 1.016 | -0.408 | -3.749 | 68.4 | -182.8 | -108.9 |
| C14 | 0.606 | 0.718 | -3.357 | -54.7 | 197.4 | 60.1 |
| C15 | -0.040 | 0.903 | -2.091 | 37.0 | -80.5 | -41.9 |
| H16 | 3.402 | -0.814 | 1.040 | 19.1 | -22.7 | 7.6 |
| H17 | 2.698 | 0.781 | 0.360 | -6.7 | -41.8 | 19.8 |
| H18 | 1.985 | -2.410 | 2.086 | -31.0 | 16.8 | -1.3 |
| H19 | 0.272 | -2.429 | 1.488 | 4.2 | -6.0 | 2.0 |
| H20 | 0.618 | -1.751 | 2.983 | -19.3 | 11.8 | 57.3 |
| H21 | 0.472 | 1.313 | 0.659 | 9.2 | 10.3 | -2.8 |
| H22 | -1.169 | -0.185 | 2.780 | 8.2 | 19.0 | -13.7 |
| H23 | 0.106 | 0.973 | 3.186 | -16.1 | -1.0 | -23.8 |
| H24 | -1.224 | 2.796 | 2.006 | 12.7 | 7.4 | 11.3 |
| H25 | -2.337 | 1.882 | 3.014 | -2.5 | 2.4 | 1.9 |
| H26 | -3.443 | 2.134 | 0.779 | 41.1 | -18.2 | 2.3 |
| H27 | -2.744 | 0.499 | -0.906 | -4.2 | 4.6 | -0.8 |
| H28 | -1.148 | -1.184 | 0.356 | 3.7 | 16.2 | -13.3 |
| H29 | 0.092 | -2.397 | -1.157 | -6.9 | 33.5 | -18.9 |
| H30 | 1.190 | -2.636 | -3.428 | -21.6 | 41.1 | 18.6 |
| H31 | 1.519 | -0.539 | -4.789 | -18.5 | 9.5 | 45.0 |
| H32 | 0.760 | 1.705 | -3.905 | -1.3 | -38.3 | 7.0 |
| H33 | -0.369 | 1.812 | -1.790 | -20.4 | 60.3 | 20.8 |

N[C@@H](C(=O)O)C(F)F

Energy above the relaxed shape: 39.1 kcal/mol

| atom | x (Å) | y (Å) | z (Å) | Fx (kcal/mol/Å) | Fy (kcal/mol/Å) | Fz (kcal/mol/Å) |
| --- | --- | --- | --- | --- | --- | --- |
| N1 | -0.624 | 1.323 | 0.015 | 174.4 | -6.1 | -61.2 |
| C2 | 0.242 | 0.043 | -0.322 | -34.3 | 45.9 | 21.9 |
| C3 | 1.255 | -0.191 | 0.805 | -30.5 | -71.4 | -29.9 |
| O4 | 1.738 | -1.303 | 0.829 | 16.4 | 3.3 | -0.3 |
| O5 | 1.385 | 0.669 | 1.736 | -53.4 | 110.2 | -7.4 |
| C6 | -0.614 | -1.234 | -0.640 | -44.0 | 139.8 | 64.5 |
| F7 | -1.543 | -1.352 | 0.395 | 29.4 | -22.7 | -12.6 |
| F8 | -1.361 | -0.861 | -1.664 | -14.8 | -11.1 | -39.7 |
| H9 | -1.339 | 0.996 | 0.447 | -140.6 | -55.9 | 85.2 |
| H10 | -0.933 | 1.814 | -0.789 | -0.3 | 6.7 | -20.2 |
| H11 | 0.774 | 0.256 | -1.216 | 13.2 | 5.3 | -18.5 |
| H12 | 0.678 | 1.493 | 1.375 | 50.4 | -61.2 | 25.8 |
| H13 | 0.035 | -1.971 | -0.835 | 34.0 | -82.9 | -7.6 |

OCCCC(O)(O)C(F)F

Energy above the relaxed shape: 4.3 kcal/mol

| atom | x (Å) | y (Å) | z (Å) | Fx (kcal/mol/Å) | Fy (kcal/mol/Å) | Fz (kcal/mol/Å) |
| --- | --- | --- | --- | --- | --- | --- |
| O1 | 1.892 | -0.805 | -1.195 | -28.8 | -72.8 | 4.4 |
| C2 | 2.232 | -0.349 | 0.118 | -1.1 | -2.6 | 0.8 |
| C3 | 1.086 | -0.460 | 1.106 | 0.9 | 0.4 | 0.3 |
| C4 | -0.102 | 0.468 | 0.867 | -0.3 | 0.6 | 0.3 |
| C5 | -0.953 | 0.177 | -0.365 | 0.0 | 0.0 | 0.0 |
| O6 | -0.402 | 0.589 | -1.573 | -0.2 | 0.1 | -0.2 |
| O7 | -1.227 | -1.208 | -0.377 | -0.2 | -0.1 | -0.2 |
| C8 | -2.276 | 0.943 | -0.293 | 0.2 | -0.7 | -0.2 |
| F9 | -2.045 | 2.267 | -0.140 | -0.1 | 0.3 | 0.2 |
| F10 | -3.003 | 0.537 | 0.775 | 0.1 | 0.1 | -0.2 |
| H11 | 1.501 | -1.782 | -1.105 | 29.6 | 75.2 | -5.1 |
| H12 | 2.535 | 0.690 | -0.009 | -0.2 | 0.1 | -0.7 |
| H13 | 3.094 | -0.910 | 0.482 | -0.1 | 0.1 | 0.3 |
| H14 | 0.744 | -1.496 | 1.148 | 0.1 | 0.0 | -0.1 |
| H15 | 1.492 | -0.229 | 2.093 | -0.1 | 0.0 | 0.0 |
| H16 | -0.760 | 0.405 | 1.734 | 0.1 | 0.0 | -0.2 |
| H17 | 0.232 | 1.503 | 0.790 | -0.1 | -0.4 | 0.0 |
| H18 | 0.475 | 0.169 | -1.644 | 0.1 | -0.5 | 0.2 |
| H19 | -1.684 | -1.395 | -1.203 | 0.1 | 0.0 | 0.2 |
| H20 | -2.866 | 0.795 | -1.198 | 0.1 | 0.1 | 0.2 |